Acidities of CCCC=CCN (computed, gas phase, 298.15 K, machine-learned potential, ±0.4 kcal/mol):

| ion formed | atom | deprotonation enthalpy (kcal/mol) |
| --- | --- | --- |
| CCCC=CC[NH-] | N | 394.5 |